## Calculated electron affinities of radicals (isolated molecules, 298.15 K, ±3 kJ/mol)

| radical | anion | electron affinity (kJ/mol) |
| --- | --- | --- |
| [NH]CC1CC(Cl)NC(NC(=O)c2ccnc3[nH]cnc23)C1 | [NH-]CC1CC(Cl)NC(NC(=O)c2ccnc3[nH]cnc23)C1 | 110 |
| NCC1CC([O])CS1 | NCC1CC([O-])CS1 | 251 |
| NCC1CC(Cl)NC([N]C(=O)c2ccnc3[nH]cnc23)C1 | NCC1CC(Cl)NC([N-]C(=O)c2ccnc3[nH]cnc23)C1 | 300 |
| NCC1CC1C([O])c1ccnnc1NN | NCC1CC1C([O-])c1ccnnc1NN | 308 |
| NCC1CC(Cl)NC(NC(=O)c2ccnc3c2N=C[N]3)C1 | NCC1CC(Cl)NC(NC(=O)c2ccnc3[n-]cnc23)C1 | 395 |